# Calculated geometry and vibrations (gas phase, Å, at the energy minimum)

## CP(C)[C@@]1(C)C[C@@H](/N=C(\C#N)n2cccn2)[C@H]2OCS[C@@H]21, C14H19N4OPS

40
C14H19N4OPS
C 1.1189 -1.2562 -1.3167
C -0.6703 1.6305 3.1998
O -1.9985 0.6026 -1.3573
N -2.8856 1.3019 3.5377
C -1.0307 -1.2687 0.0336
H -1.3896 -1.2280 -2.0626
N -0.8776 -0.3359 1.1371
H 2.8304 1.0386 -2.1017
C 1.2055 -2.0890 -2.5967
C -1.9044 0.0255 1.7831
H 0.8387 -2.1323 0.7230
H 1.9932 -0.2516 1.4526
H 4.4658 0.5582 -1.6179
H -1.9604 2.2701 -2.5245
C -1.7203 1.2148 -2.6004
H -1.8717 -1.9463 0.1914
C 2.6278 0.1855 0.6827
H 2.1983 1.1370 0.3661
H 0.2145 -2.3405 -2.9755
H 0.0793 -3.0393 -0.5723
P 2.8621 -0.9965 -0.7063
N -1.7948 0.9651 2.8072
C -1.0497 2.4379 4.2367
C 3.4990 0.1877 -1.9590
H -3.1158 2.6290 5.1125
C -2.4357 2.1919 4.4023
H 3.6073 0.3782 1.1201
H 1.7386 -3.0190 -2.3975
H 0.2687 1.4623 2.7054
H -2.2908 0.7432 -3.4009
S 0.0953 0.9842 -2.9920
C -1.1409 -0.5052 -1.2757
C -3.2468 -0.4757 1.5557
C 0.2945 -2.0320 -0.2156
N -4.2512 -0.9781 1.2781
H -0.4262 3.1109 4.7956
C 0.2660 0.0090 -1.4825
H 3.6550 -0.3108 -2.9142
H 1.7281 -1.5536 -3.3881
H 0.4740 0.6947 -0.6630

Frequencies (harmonic, cm-1): 18, 22, 38, 54, 61, 88, 99, 123, 131, 139, 169, 189, 200, 211, 221, 236, 246, 259, 286, 308, 316, 322, 342, 347, 401, 439, 454, 480, 492, 530, 588, 612, 649, 656, 688, 691, 718, 726, 732, 775, 818, 829, 831, 853, 863, 874, 876, 913, 918, 927, 927, 947, 964, 966, 982, 1004, 1038, 1054, 1057, 1086, 1099, 1122, 1126, 1135, 1186, 1188, 1211, 1238, 1241, 1252, 1285, 1316, 1316, 1325, 1328, 1332, 1335, 1367, 1384, 1398, 1410, 1418, 1440, 1460, 1471, 1478, 1479, 1489, 1491, 1498, 1502, 1517, 1567, 1694, 2283, 3002, 3024, 3027, 3035, 3052, 3056, 3065, 3092, 3107, 3109, 3110, 3111, 3120, 3128, 3131, 3147, 3258, 3274, 3291
Zero-point energy: 200.6 kcal/mol
Entropy at 298.15 K (vibrations below 60 cm^-1 counted as 60): 632.8 J/(mol K)
Rotational constants (GHz): 0.418, 0.182, 0.158

## CP(C)[C@@]1(C)SCCC[C@@H]1C(C)(C)C, C12H25PS

39
C12H25PS
H 0.3056 -0.4689 -2.8198
C 0.8735 1.5800 -1.1061
H 0.6848 -2.1351 -2.3848
H 2.0086 -0.9929 -0.9581
C 2.3969 -1.2154 1.1249
C 1.4734 -1.3486 -0.0744
H 3.2693 -1.8576 0.9786
C 0.3150 0.9283 0.1614
C -0.1142 -1.3981 -2.4386
H 1.8903 -1.5461 2.0343
H -2.2922 0.0320 1.8519
H -1.9106 -2.4810 0.2950
H 1.0602 2.6392 -0.9346
H -2.6960 -0.2491 -0.4749
H 3.4775 0.3597 2.1632
H -0.8384 -1.7569 -3.1712
H -0.4816 -3.2612 -0.3849
P -1.2901 1.8583 0.5688
H 3.3989 0.5569 0.4122
H -0.1604 3.2967 2.2703
H -2.6545 1.6161 2.5286
C -1.8644 1.0042 2.0920
C -1.3037 -2.5823 -0.6063
H 1.2834 -2.4065 -0.2462
S 1.4261 1.2932 1.5785
H 1.8170 1.1253 -1.4083
C 0.1159 -0.6217 0.0319
H 0.1684 1.4885 -1.9323
C 2.8420 0.2202 1.2887
H -1.5905 4.0259 1.5145
H -1.0655 0.8773 2.8224
H -1.8954 0.5739 -1.8068
C -0.6982 3.4254 1.3334
C -2.0977 -0.4015 -1.3724
H -0.3302 -0.9293 0.9834
H -2.7080 -0.9647 -2.0815
H -0.0681 3.9723 0.6338
H -1.9204 -3.0515 -1.3742
C -0.8268 -1.2053 -1.0922

Frequencies (harmonic, cm-1): 65, 79, 100, 132, 159, 182, 201, 206, 219, 231, 245, 247, 257, 272, 281, 296, 309, 315, 338, 343, 365, 376, 382, 398, 440, 447, 492, 533, 644, 689, 701, 719, 726, 773, 810, 832, 872, 879, 899, 908, 924, 940, 953, 959, 965, 988, 1004, 1027, 1039, 1069, 1085, 1108, 1110, 1149, 1156, 1211, 1232, 1254, 1263, 1290, 1313, 1320, 1328, 1331, 1365, 1385, 1393, 1403, 1406, 1409, 1436, 1462, 1466, 1471, 1477, 1480, 1482, 1483, 1487, 1490, 1497, 1500, 1511, 1515, 1521, 1526, 3020, 3023, 3027, 3029, 3032, 3034, 3036, 3038, 3040, 3044, 3073, 3096, 3097, 3099, 3102, 3110, 3112, 3116, 3117, 3118, 3119, 3125, 3132, 3136, 3140
Zero-point energy: 219.5 kcal/mol
Entropy at 298.15 K (vibrations below 60 cm^-1 counted as 60): 537.5 J/(mol K)
Rotational constants (GHz): 0.657, 0.530, 0.378